**Bond lengths and angles, computed (isolated molecules, atoms numbered as in the SMILES, hydrogens last)**

O=C(N[C@H]1CC[C@@H]2CCS[C@H]21)[C@@]12CCC[C@H]1CCC2:

bond: length (Å)
- O1=C2: 1.225
- C2-N3: 1.356
- N3-C4: 1.449
- C4-C5: 1.559
- C5-C6: 1.556
- C6-C7: 1.521
- C7-C8: 1.513
- C8-C9: 1.537
- C9-S10: 1.847
- S10-C11: 1.810
- C2-C12: 1.532
- C12-C13: 1.532
- C13-C14: 1.565
- C14-C15: 1.555
- C15-C16: 1.517
- C16-C17: 1.515
- C17-C18: 1.555
- C18-C19: 1.560
- C11-C4: 1.525
- C16-C12: 1.542
- C11-C7: 1.520
- C19-C12: 1.531
- N3-H20: 1.007
- C4-H21: 1.089
- C5-H22: 1.088
- C5-H23: 1.087
- C6-H24: 1.088
- C6-H25: 1.092
- C7-H26: 1.097
- C8-H27: 1.090
- C8-H28: 1.092
- C9-H29: 1.087
- C9-H30: 1.088
- C11-H31: 1.093
- C13-H32: 1.090
- C13-H33: 1.090
- C14-H34: 1.091
- C14-H35: 1.089
- C15-H36: 1.089
- C15-H37: 1.091
- C16-H38: 1.099
- C17-H39: 1.089
- C17-H40: 1.090
- C18-H41: 1.086
- C18-H42: 1.090
- C19-H43: 1.091
- C19-H44: 1.087

angle: value (degrees)
- O1-C2-N3: 120.7
- O1-C2-C12: 122.1
- N3-C2-C12: 117.2
- C2-N3-C4: 121.3
- N3-C4-C5: 112.4
- N3-C4-C11: 109.2
- C5-C4-C11: 101.2
- C4-C5-C6: 107.2
- C5-C6-C7: 102.8
- C6-C7-C8: 125.5
- C6-C7-C11: 101.2
- C8-C7-C11: 105.2
- C7-C8-C9: 104.4
- C8-C9-S10: 107.6

O=C(N[C@H]1CC[C@@H]2CCS[C@H]21)[C@@]12CCC[C@@H]1CCC2:

bond: length (Å)
- O1=C2: 1.222
- C2-N3: 1.361
- N3-C4: 1.449
- C4-C5: 1.557
- C5-C6: 1.558
- C6-C7: 1.522
- C7-C8: 1.513
- C8-C9: 1.538
- C9-S10: 1.848
- S10-C11: 1.809
- C2-C12: 1.525
- C12-C13: 1.535
- C13-C14: 1.524
- C14-C15: 1.526
- C15-C16: 1.536
- C16-C17: 1.533
- C17-C18: 1.528
- C18-C19: 1.528
- C11-C4: 1.523
- C16-C12: 1.577
- C11-C7: 1.520
- C19-C12: 1.545
- N3-H20: 1.009
- C4-H21: 1.090
- C5-H22: 1.087
- C5-H23: 1.088
- C6-H24: 1.092
- C6-H25: 1.088
- C7-H26: 1.096
- C8-H27: 1.092
- C8-H28: 1.090
- C9-H29: 1.088
- C9-H30: 1.087
- C11-H31: 1.093
- C13-H32: 1.087
- C13-H33: 1.093
- C14-H34: 1.089
- C14-H35: 1.092
- C15-H36: 1.094
- C15-H37: 1.090
- C16-H38: 1.091
- C17-H39: 1.094
- C17-H40: 1.090
- C18-H41: 1.089
- C18-H42: 1.092
- C19-H43: 1.091
- C19-H44: 1.090

angle: value (degrees)
- O1-C2-N3: 121.3
- O1-C2-C12: 123.8
- N3-C2-C12: 115.0
- C2-N3-C4: 121.0
- N3-C4-C5: 112.4
- N3-C4-C11: 109.5
- C5-C4-C11: 101.1
- C4-C5-C6: 107.2
- C5-C6-C7: 103.1
- C6-C7-C8: 125.3
- C6-C7-C11: 101.4
- C8-C7-C11: 105.1
- C7-C8-C9: 104.6
- C8-C9-S10: 107.7

CCc1cc(C(=O)Nc2cccs2)cc(F)c1B(O)O:

bond: length (Å)
- C1-C2: 1.528
- C2-C3: 1.508
- C3:C4: 1.396
- C4:C5: 1.391
- C5-C6: 1.495
- C6=O7: 1.219
- C6-N8: 1.362
- N8-C9: 1.395
- C9:C10: 1.369
- C10:C11: 1.420
- C11:C12: 1.364
- C12:S13: 1.717
- C5:C14: 1.388
- C14:C15: 1.377
- C15-F16: 1.360
- C15:C17: 1.397
- C17-B18: 1.583
- B18-O19: 1.363
- B18-O20: 1.359
- C17:C3: 1.415
- S13:C9: 1.723
- C1-H21: 1.090
- C1-H22: 1.088
- C1-H23: 1.089
- C2-H24: 1.085
- C2-H25: 1.091
- C4-H26: 1.083
- N8-H27: 1.004
- C10-H28: 1.080
- C11-H29: 1.078
- C12-H30: 1.077
- C14-H31: 1.079
- O19-H32: 0.961
- O20-H33: 0.958

angle: value (degrees)
- C1-C2-C3: 111.8
- C2-C3-C4: 116.7
- C2-C3-C17: 123.3
- C4-C3-C17: 119.9
- C3-C4-C5: 122.1
- C4-C5-C6: 123.9
- C4-C5-C14: 119.2
- C6-C5-C14: 116.9
- C5-C6-O7: 122.1
- C5-C6-N8: 115.8
- O7-C6-N8: 122.1
- C6-N8-C9: 124.7
- N8-C9-C10: 124.7
- N8-C9-S13: 123.1

Cc1cccc(S[C@H]2CCCN[C@H]2C(C)(C)C)c1:

bond: length (Å)
- C1-C2: 1.503
- C2:C3: 1.394
- C3:C4: 1.391
- C4:C5: 1.389
- C5:C6: 1.395
- C6-S7: 1.772
- S7-C8: 1.831
- C8-C9: 1.530
- C9-C10: 1.523
- C10-C11: 1.519
- C11-N12: 1.459
- N12-C13: 1.458
- C13-C14: 1.549
- C14-C15: 1.533
- C14-C16: 1.530
- C14-C17: 1.528
- C6:C18: 1.395
- C18:C2: 1.395
- C13-C8: 1.535
- C1-H19: 1.088
- C1-H20: 1.091
- C1-H21: 1.089
- C3-H22: 1.082
- C4-H23: 1.081
- C5-H24: 1.082
- C8-H25: 1.089
- C9-H26: 1.095
- C9-H27: 1.091
- C10-H28: 1.090
- C10-H29: 1.091
- C11-H30: 1.102
- C11-H31: 1.090
- N12-H32: 1.011
- C13-H33: 1.108
- C15-H34: 1.090
- C15-H35: 1.091
- C15-H36: 1.091
- C16-H37: 1.089
- C16-H38: 1.092
- C16-H39: 1.087
- C17-H40: 1.090
- C17-H41: 1.092
- C17-H42: 1.091
- C18-H43: 1.083

angle: value (degrees)
- C1-C2-C3: 120.8
- C1-C2-C18: 120.7
- C3-C2-C18: 118.5
- C2-C3-C4: 120.7
- C3-C4-C5: 120.4
- C4-C5-C6: 119.7
- C5-C6-S7: 121.3
- C5-C6-C18: 119.5
- S7-C6-C18: 119.2
- C6-S7-C8: 98.7
- S7-C8-C9: 110.9
- S7-C8-C13: 112.5
- C9-C8-C13: 109.0
- C8-C9-C10: 111.7